Geometry (computed, isolated molecules, Å, at the energy minimum)

**CS[C@@H]1C[C@@H](C(N)=O)[C@H]2CNCC[C@H]21, C10H18N2OS**

32
CS[C@@H]1C[C@@H](C(N)=O)[C@H]2CNCC[C@H]21
C -3.0125 0.7777 -2.8189
S -2.5171 1.2110 -1.1440
C -0.7508 0.8005 -1.2275
C -0.4883 -0.7025 -1.3231
C -0.6616 -1.2335 0.1167
C 0.1466 -2.5095 0.2938
N 1.4810 -2.3859 0.5091
O -0.3905 -3.5953 0.1407
C -0.4675 0.0136 1.0407
C 0.4319 -0.0690 2.2725
N 1.8492 0.0907 1.9412
C 2.0995 1.3757 1.2937
C 1.4082 1.3725 -0.0563
C -0.1010 1.1857 0.1042
H -2.8974 -0.2868 -3.0074
H -2.4378 1.3484 -3.5461
H -4.0635 1.0388 -2.9154
H -0.3205 1.3532 -2.0652
H 0.5361 -0.8675 -1.6625
H -1.1460 -1.2138 -2.0225
H -1.6900 -1.5659 0.2341
H 1.8649 -1.5283 0.8979
H 1.9737 -3.2505 0.6501
H -1.4641 0.2246 1.4308
H 0.2975 -1.0285 2.7734
H 0.1093 0.7153 2.9708
H 2.3943 0.0234 2.7906
H 3.1749 1.5009 1.1746
H 1.7264 2.2146 1.8997
H 1.8326 0.5635 -0.6544
H 1.6014 2.3083 -0.5833
H -0.5187 2.1188 0.4920

Rotational constants (GHz): 0.832, 0.503, 0.366

**CS[C@@H]1C[C@H](C(N)=O)[C@@H]2CNCC[C@H]21, C10H18N2OS**

32
CS[C@@H]1C[C@H](C(N)=O)[C@@H]2CNCC[C@H]21
C 2.6365 -0.7332 1.9177
S 1.9346 0.8176 2.5135
C 0.3810 0.8723 1.5946
C -0.6677 -0.1809 2.0180
C -1.4820 -0.5290 0.7466
C -1.2110 -1.9498 0.2903
N -2.2657 -2.5832 -0.2878
O -0.1184 -2.4816 0.3866
C -0.9741 0.4843 -0.3050
C -1.0795 0.1583 -1.7826
N -0.4958 1.2819 -2.5142
C 0.9230 1.4710 -2.2122
C 1.1051 1.8085 -0.7365
C 0.4822 0.7003 0.0862
H 3.0289 -0.6292 0.9089
H 3.4537 -0.9775 2.5921
H 1.9017 -1.5351 1.9375
H 0.0014 1.8762 1.8043
H -0.1718 -1.0748 2.3899
H -1.3059 0.2017 2.8118
H -2.5542 -0.4061 0.9071
H -3.1789 -2.1746 -0.3076
H -2.1369 -3.5224 -0.6166
H -1.5096 1.4254 -0.1404
H -0.5582 -0.7902 -1.9828
H -2.1186 0.0436 -2.0961
H -0.6132 1.1377 -3.5074
H 1.2976 2.2788 -2.8397
H 1.5128 0.5691 -2.4389
H 2.1646 1.9213 -0.5005
H 0.6080 2.7575 -0.5182
H 1.0104 -0.2378 -0.1185

Rotational constants (GHz): 0.726, 0.570, 0.387

**CC(=O)NCC(=N)S(C)(=O)=O, C5H10N2O3S**

21
CC(=O)NCC(=N)S(C)(=O)=O
C -2.3966 -1.5783 1.5722
C -1.5795 -0.7708 0.6019
O -1.5267 0.4481 0.6404
N -0.9035 -1.4731 -0.3504
C 0.0346 -0.7538 -1.1739
C 1.2280 -0.2673 -0.3815
N 1.7601 -0.9476 0.5380
S 1.9323 1.3210 -0.8683
C 0.7667 2.4982 -0.2690
O 3.1508 1.4690 -0.1247
O 1.9356 1.3539 -2.3031
H -2.4128 -2.6385 1.3323
H -1.9825 -1.4397 2.5687
H -3.4122 -1.1916 1.5753
H -0.7461 -2.4519 -0.1928
H 0.3919 -1.4041 -1.9702
H -0.4716 0.0865 -1.6415
H 2.5684 -0.4494 0.9184
H 0.7322 2.4321 0.8140
H 1.1420 3.4667 -0.5937
H -0.2110 2.2905 -0.6921

Rotational constants (GHz): 1.989, 0.578, 0.552